Bonds broken and formed (calculated, isolated molecules, 298.15 K, bond dissociation enthalpies in kcal/mol, from a machine-learned potential, ±0.6 kcal/mol)

CS(=O)C(Cl)Cl + Cl → CS(=O)C(Cl)(Cl)Cl + [H][H]
Broken: C-H in CS(=O)C(Cl)Cl 94.5, Cl-H in Cl 103.0
Formed: C-Cl in CS(=O)C(Cl)(Cl)Cl 71.8, H-H in [H][H] 104.1
ΔH = 197.5 - 175.9 = 21.6 kcal/mol

CS(=O)(=O)N1CCN(C2CC2)CC1 + CCl → CN1CCN(S(C)(=O)=O)CC1 + ClC1CC1
Broken: N-C in CS(=O)(=O)N1CCN(C2CC2)CC1 93.3, C-Cl in CCl 83.6
Formed: N-C in CN1CCN(S(C)(=O)=O)CC1 81.9, C-Cl in ClC1CC1 91.7
ΔH = 176.9 - 173.6 = 3.3 kcal/mol

O=[N+]([O-])c1ccnc([N+](=O)[O-])c1 + Cl → O=[N+]([O-])c1cc(Cl)ccn1 + O=[NH+][O-]
Broken: C-N in O=[N+]([O-])c1ccnc([N+](=O)[O-])c1 68.6, Cl-H in Cl 103.0
Formed: C-Cl in O=[N+]([O-])c1cc(Cl)ccn1 95.8, N-H in O=[NH+][O-] 70.4
ΔH = 171.6 - 166.2 = 5.4 kcal/mol